Computed conformers (isolated molecules, atoms numbered as in the SMILES, hydrogens last, from a machine-learned potential, ±0.1 kcal/mol)

**CS[C@]1(C(=O)N(B(O)O)c2nc[nH]n2)C[C@@](S)([N+](=O)[O-])C[C@H](Br)N1**

conformer: shape | ΔE (kcal/mol)
- 1: C1-S2-C3-C4 64°; S2-C3-C4-O5 -97°; C3-C4-N6-B7 -4°; C4-N6-B7-O8 125°; N6-B7-O8-H28 0°; S2 on C3 equatorial; C4 on C3 axial; S17 on C16 equatorial; N18 on C16 axial; Br23 on C22 equatorial; hydrogen bond O8-H···N11 2.14 Å | 0.00
- 2: C1-S2-C3-C4 -176°; S2-C3-C4-O5 -170°; C3-C4-N6-B7 -104°; C4-N6-B7-O8 -177°; N6-B7-O8-H28 0°; S2 on C3 equatorial; C4 on C3 axial; S17 on C16 equatorial; N18 on C16 axial; Br23 on C22 equatorial; hydrogen bond O8-H···N14 1.95 Å; hydrogen bond N24-H···N11 2.20 Å | 0.27
- 3: C1-S2-C3-C4 -73°; S2-C3-C4-O5 -132°; C3-C4-N6-B7 81°; C4-N6-B7-O8 -7°; N6-B7-O8-H28 179°; hydrogen bond O9-H···N11 1.85 Å; hydrogen bond N24-H···O8 1.91 Å | 0.32
- 4: C1-S2-C3-C4 -57°; S2-C3-C4-O5 -38°; C3-C4-N6-B7 -149°; C4-N6-B7-O8 166°; N6-B7-O8-H28 -7°; hydrogen bond O8-H···N11 1.98 Å; hydrogen bond O9-H···O5 1.85 Å | 2.43

**CS[C@]1(C(=O)N(B(O)O)c2nc[nH]n2)C[C@@](S)([N+](=O)[O-])C[C@@H](Br)N1**

- 1: C1-S2-C3-C4 -52°; S2-C3-C4-O5 -66°; C3-C4-N6-B7 -142°; C4-N6-B7-O8 164°; N6-B7-O8-H28 -9°; hydrogen bond O8-H···N11 2.15 Å; hydrogen bond O9-H···O5 1.87 Å | 0.00
- 2: C1-S2-C3-C4 -51°; S2-C3-C4-O5 -36°; C3-C4-N6-B7 -77°; C4-N6-B7-O8 4°; N6-B7-O8-H28 -178°; S2 on C3 axial; C4 on C3 equatorial; S17 on C16 axial; N18 on C16 equatorial; Br23 on C22 equatorial; hydrogen bond O9-H···N11 1.87 Å; hydrogen bond N24-H···O8 2.11 Å | 0.78
- 3: C1-S2-C3-C4 -78°; S2-C3-C4-O5 176°; C3-C4-N6-B7 -71°; C4-N6-B7-O8 -176°; N6-B7-O8-H28 6°; S2 on C3 axial; C4 on C3 equatorial; S17 on C16 axial; N18 on C16 equatorial; Br23 on C22 equatorial; hydrogen bond O8-H···N14 1.96 Å | 4.51
- 4: C1-S2-C3-C4 -47°; S2-C3-C4-O5 107°; C3-C4-N6-B7 -143°; C4-N6-B7-O8 19°; N6-B7-O8-H28 -178°; S2 on C3 axial; C4 on C3 equatorial; S17 on C16 axial; N18 on C16 equatorial; Br23 on C22 equatorial | 7.11

**CS[C@]1(C(=O)Nc2nnns2)C[C@H]1S(=O)(=O)c1ccccc1**

- 1: C1-S2-C3-C4 68°; S2-C3-C4-O5 -149°; C3-C4-N6-C7 177°; C4-N6-C7-N8 -176°; C12-C13-S14-O15 8° | 0.00
- 2: C1-S2-C3-C4 63°; S2-C3-C4-O5 -117°; C3-C4-N6-C7 175°; C4-N6-C7-N8 -173°; C12-C13-S14-O15 -90° | 0.80
- 3: C1-S2-C3-C4 -72°; S2-C3-C4-O5 71°; C3-C4-N6-C7 178°; C4-N6-C7-N8 179°; C12-C13-S14-O15 42° | 1.19
- 4: C1-S2-C3-C4 -76°; S2-C3-C4-O5 -91°; C3-C4-N6-C7 -178°; C4-N6-C7-N8 -177°; C12-C13-S14-O15 150°; hydrogen bond N6-H···O15 2.25 Å | 1.73
- 5: C1-S2-C3-C4 -80°; S2-C3-C4-O5 -93°; C3-C4-N6-C7 178°; C4-N6-C7-N8 -171°; C12-C13-S14-O15 -95°; hydrogen bond N6-H···O16 2.13 Å | 2.58

**CSC1(C(=O)O)CC1**

- 1: C1-S2-C3-C4 79°; S2-C3-C4-O5 -171°; C3-C4-O6-H12 2° | 0.00
- 2: C1-S2-C3-C4 -74°; S2-C3-C4-O5 -174°; C3-C4-O6-H12 180° | 0.11
- 3: C1-S2-C3-C4 -73°; S2-C3-C4-O5 85°; C3-C4-O6-H12 176° | 3.12
- 4: C1-S2-C3-C4 68°; S2-C3-C4-O5 -8°; C3-C4-O6-H12 -4° | 7.22

**CSC1(C(=O)O)CCNCC1**

- 1: C1-S2-C3-C4 -67°; S2-C3-C4-O5 91°; C3-C4-O6-H15 175°; S2 on C3 equatorial; C4 on C3 axial | 0.00
- 2: C1-S2-C3-C4 -67°; S2-C3-C4-O5 90°; C3-C4-O6-H15 175°; S2 on C3 equatorial; C4 on C3 axial | 0.47
- 3: C1-S2-C3-C4 69°; S2-C3-C4-O5 -90°; C3-C4-O6-H15 -177°; S2 on C3 axial; C4 on C3 equatorial | 0.67
- 4: C1-S2-C3-C4 78°; S2-C3-C4-O5 97°; C3-C4-O6-H15 177°; S2 on C3 equatorial; C4 on C3 axial | 0.97
- 5: C1-S2-C3-C4 -77°; S2-C3-C4-O5 -97°; C3-C4-O6-H15 -178°; S2 on C3 equatorial; C4 on C3 axial | 1.44

**CS[C@]1(C(=O)O[C@H]2CCNC2)CC[C@H]2CCNC[C@@H]2CC1**

- 1: C1-S2-C3-C4 -68°; S2-C3-C4-O5 88°; C3-C4-O6-C7 173°; C4-O6-C7-C8 173°; C13 on C14 equatorial; C20 on C19 equatorial | 0.00
- 2: C1-S2-C3-C4 -79°; S2-C3-C4-O5 -98°; C3-C4-O6-C7 -173°; C4-O6-C7-C8 79°; C13 on C14 equatorial; C20 on C19 equatorial | 0.28
- 3: C1-S2-C3-C4 74°; S2-C3-C4-O5 98°; C3-C4-O6-C7 171°; C4-O6-C7-C8 171°; C13 on C14 equatorial; C20 on C19 equatorial | 0.34
- 4: C1-S2-C3-C4 65°; S2-C3-C4-O5 -88°; C3-C4-O6-C7 -175°; C4-O6-C7-C8 172°; C13 on C14 equatorial; C20 on C19 equatorial | 1.43